# Geometry, computed (gas phase, Å, at the energy minimum)

31
C15H14O2
H -3.0847 5.4841 2.0546
C -2.0979 0.8177 0.6262
C -3.8092 5.2226 1.2814
H -2.2921 -0.2457 0.6170
H 1.2754 0.9389 -0.0918
H -3.4705 5.6135 0.3206
H 2.4126 -1.1288 -0.5537
H 4.6830 -6.2377 -1.7335
H -0.6253 -1.4569 -0.0073
C -0.8054 1.2991 0.3577
H -4.7735 5.6535 1.5278
C 0.3025 -0.9060 -0.1179
C 1.4752 -3.0060 -0.6281
H 0.3742 3.0765 0.1960
C 0.3240 0.4323 0.0395
H 0.5522 -3.5642 -0.5283
C 2.7988 -5.1217 -1.2030
C -3.1369 1.6798 0.9095
C 4.7572 -4.0909 -1.4109
H 2.0219 -5.8651 -1.1733
H -1.4524 4.6243 0.6975
C -2.9209 3.0620 0.9375
C 2.6350 -3.7875 -0.9631
O 3.8338 -3.1471 -1.0881
C -0.6123 2.6785 0.3971
H -4.1309 1.3097 1.1164
H 5.7622 -3.7366 -1.5438
C 4.1835 -5.3161 -1.4953
C -1.6502 3.5640 0.6822
O -4.0089 3.8239 1.2229
C 1.4795 -1.6700 -0.4458
SMILES: COc1ccc(/C=C/C=C/c2ccco2)cc1

31
C15H14O2
H 0.8013 0.8703 3.5446
H 1.7971 -2.1381 -0.9145
C 1.8342 -4.6361 -0.8290
H -2.9486 4.1521 -4.1259
H -2.1436 5.1612 -1.7045
C 0.7847 -0.5674 1.9256
C -1.0138 3.0064 -0.0152
H 1.0935 -4.2318 -1.5212
C -2.0842 4.1426 -2.0451
C 0.6226 -1.7055 2.7302
C 1.4526 -2.0344 0.1026
H 0.7055 -3.8519 2.8536
C 1.2206 -0.7595 0.6157
H -0.9545 3.9432 0.5255
C 1.2525 -3.1484 0.9118
H 1.9056 -5.7102 -0.9613
C -0.0195 1.8276 1.8890
H 0.3055 -1.5836 3.7577
C 0.8424 -2.9762 2.2357
O -1.6667 1.9499 -2.0770
C -2.5037 3.6179 -3.3056
H -0.6371 0.9453 -0.0073
C -2.2271 2.2916 -3.2671
O 1.4415 -4.4339 0.5139
C -0.5626 1.8689 0.5506
H -2.3610 1.4902 -3.9694
H 2.8048 -4.1796 -1.0307
H -0.1031 2.7432 2.4640
H 1.4139 0.0971 -0.0143
C 0.5306 0.7582 2.5007
C -1.5833 3.0911 -1.3329
SMILES: COc1ccc(/C=C\C=C\c2ccco2)cc1

22
C6H12BO2P
H -0.3141 -2.7316 0.0562
H -0.5981 -0.5332 -0.9858
C 0.5361 1.1642 -0.4426
O 0.8579 -4.6167 1.8666
H -1.5068 0.7882 -2.7857
C 0.1862 -0.1316 -0.3525
H -2.2618 1.2897 -1.2556
H 0.1495 4.0747 0.1097
H -1.1903 4.4450 -0.9726
B 1.1811 -3.2935 1.7173
H 1.3364 1.5199 0.2024
C -0.6975 3.6441 -0.4228
H 2.5239 -3.4646 3.0966
P -0.0887 2.3835 -1.6160
H -2.2563 2.3752 -2.6625
C 0.4786 -2.3554 0.6992
H 0.1592 -4.9009 1.2783
O 2.1689 -2.7928 2.5116
C -1.6823 1.6281 -2.1155
C 0.8123 -1.0562 0.5725
H -1.3949 3.2191 0.2990
H 1.6006 -0.6553 1.2022
SMILES: CP(C)/C=C/C=C/B(O)O

22
C6H12BO2P
C -0.5234 -0.6596 1.2141
H -3.1621 1.9199 1.7953
H 0.5084 0.3644 -1.0686
H 0.7209 1.5850 2.8646
H -0.7255 2.5707 3.0902
H 1.2940 1.0761 -2.9094
H 1.5662 -2.4353 -1.7092
O 1.8195 0.5723 -3.5306
C 0.1753 -1.3026 0.2603
C 0.7032 -0.6975 -0.9504
H -3.2813 0.5438 0.6973
O 2.7077 -1.5350 -4.0090
C -2.7539 0.9362 1.5649
H 0.3777 -2.3624 0.3817
B 1.9827 -0.7384 -3.1760
H -2.9232 0.2731 2.4147
C -0.3673 1.5691 2.8532
C 1.3979 -1.3764 -1.8820
H -0.7234 0.8763 3.6171
H 3.0286 -1.0489 -4.7716
H -0.8576 -1.2345 2.0753
P -0.9646 1.1039 1.1780
SMILES: CP(C)/C=C\C=C\B(O)O

21
C7H10F3P
H 3.4496 0.6096 0.5028
C 0.9803 0.5883 -0.6026
H -3.8558 0.7432 -0.0343
H -2.5677 1.8735 0.3859
F 3.6754 0.4042 3.1582
H -2.4120 -0.6349 -2.5797
F 4.1529 -1.4112 2.1098
H -2.9270 1.5400 -1.3204
H 1.7368 1.1137 -1.1766
H -3.2484 -1.7043 -1.4370
F 2.2069 -1.1658 3.0028
C -2.2878 -1.2582 -1.6929
C -2.8687 1.1036 -0.3222
C 2.6908 0.0813 1.0643
C -0.2765 0.5347 -1.0770
H 0.6991 -0.5500 1.2369
H -1.5887 -2.0623 -1.9162
C 1.4264 -0.0127 0.6429
H -0.4805 1.0267 -2.0257
C 3.1690 -0.5271 2.3354
P -1.6742 -0.2922 -0.2545
SMILES: CP(C)/C=C\C=C\C(F)(F)F

22
C7H12NOP
H -0.7714 3.5001 0.9138
H 1.2251 -1.2519 0.8434
H -1.4155 -4.7066 1.7583
C -0.4323 -2.5070 0.8975
H 0.4445 1.8482 -3.2779
H -1.4778 -2.6641 0.6590
C 0.4882 2.6336 -2.5254
C -0.2466 3.6283 -0.0313
H 1.1850 1.0204 -0.1195
O 1.5012 -3.5099 1.8589
C 0.1336 0.9053 -0.3801
H 0.2242 3.5766 -3.0038
H 0.0152 -5.4226 2.4108
N -0.4211 -4.6966 1.8731
H -1.5316 -0.3734 -0.3335
C 0.1777 -1.3560 0.5828
C 0.3179 -3.5885 1.5847
H 0.8282 3.6406 0.1560
H -0.5420 4.5867 -0.4574
P -0.7259 2.2818 -1.1894
H 1.5069 2.7045 -2.1414
C -0.4838 -0.2494 -0.0785
SMILES: CP(C)/C=C/C=C/C(N)=O